Computed reaction thermochemistry (isolated molecules, 298.15 K, ±0.02 eV):

| reaction | type | heat of reaction (eV) | Gibbs energy of reaction (eV) |
| --- | --- | --- | --- |
| OC1CCOCC1 + ClCl → OC1CCOC(Cl)C1 + Cl | chlorination of a saturated carbon | -1.472 | -1.445 |
| OC1CCOCC1 → C1=CCOCC1 + O | loss of water | 0.495 | -0.003 |
| OC1CCOCC1 + ClCl → OC1(Cl)CCOCC1 + Cl | chlorination of a saturated carbon | -1.557 | -1.513 |
| OC1CCOCC1 → O=C1CCOCC1 + [H][H] | loss of hydrogen from the alcohol | 0.659 | 0.268 |